Calculated effects of one substituent (isolated molecules, 298.15 K, from a machine-learned potential, ±0.6 kcal/mol)

**Bond dissociation enthalpy**

substituent,molecule,product,bond dissociation enthalpy (kcal/mol)
chloro,CS(=O)(=O)C(N)(O)CCl,CS(=O)(=O)[C](N)O + [CH2]Cl,78.8
fluoro,CS(=O)(=O)C(N)(O)CF,CS(=O)(=O)[C](N)O + [CH2]F,81.8
cyclobutyl,CS(=O)(=O)C(N)(O)CC1CCC1,CS(=O)(=O)[C](N)O + [CH2]C1CCC1,82.0
H,CC(N)(O)S(C)(=O)=O,[CH3] + CS(=O)(=O)[C](N)O,83.4
methylsulfonyl,CS(=O)(=O)CC(N)(O)S(C)(=O)=O,[CH2]S(C)(=O)=O + CS(=O)(=O)[C](N)O,85.2

substituent,molecule,product,bond dissociation enthalpy (kcal/mol)
ethynyl,C#CC(Cc1ccc(N)cc1)OC(C)=O,C#C[CH]OC(C)=O + [CH2]c1ccc(N)cc1,66.3
methylthio,CSC(Cc1ccc(N)cc1)OC(C)=O,CS[CH]OC(C)=O + [CH2]c1ccc(N)cc1,73.9
H,CC(=O)OCCc1ccc(N)cc1,[CH2]OC(C)=O + [CH2]c1ccc(N)cc1,76.9
aminomethyl,CC(=O)OC(CN)Cc1ccc(N)cc1,CC(=O)O[CH]CN + [CH2]c1ccc(N)cc1,78.4
cyanomethyl,CC(=O)OC(CC#N)Cc1ccc(N)cc1,CC(=O)O[CH]CC#N + [CH2]c1ccc(N)cc1,80.3

**Proton affinity**

substituent,molecule,product,proton affinity (kcal/mol)
cyano,C=Cc1cccc(C(=O)OCC#N)c1,C=Cc1cccc(C(=[OH+])OCC#N)c1,193.8
hydroxy,C=Cc1cccc(C(=O)OCO)c1,C=Cc1cccc(C(=[OH+])OCO)c1,200.9
phenyl,C=Cc1cccc(C(=O)OCc2ccccc2)c1,C=Cc1cccc(C(=[OH+])OCc2ccccc2)c1,208.7
acetyl,C=Cc1cccc(C(=O)OCC(C)=O)c1,C=Cc1cccc(C(=[OH+])OCC(C)=O)c1,209.1
hydroxymethyl,C=Cc1cccc(C(=O)OCCO)c1,C=Cc1cccc(C(=[OH+])OCCO)c1,213.2